Computed bond dissociation enthalpy by substituent (isolated molecules, 298.15 K, ±2 kJ/mol)

substituent,molecule,product,bond dissociation enthalpy (kJ/mol)
H,CP(C)CC(N)O,CP(C)[CH]C(N)O + [H],406
nitro,CP(C)CC(N)(O)[N+](=O)[O-],CP(C)[CH]C(N)(O)[N+](=O)[O-] + [H],408
hydroxy,CP(C)CC(N)(O)O,CP(C)[CH]C(N)(O)O + [H],408
2-furyl,CP(C)CC(N)(O)c1ccco1,CP(C)[CH]C(N)(O)c1ccco1 + [H],408
isopropenyl,C=C(C)C(N)(O)CP(C)C,C=C(C)C(N)(O)[CH]P(C)C + [H],409
4-cyanophenyl,CP(C)CC(N)(O)c1ccc(C#N)cc1,CP(C)[CH]C(N)(O)c1ccc(C#N)cc1 + [H],410